## Calculated bond lengths and angles of CC(=O)c1nnc(COc2cnncn2)[nH]1 (gas phase, atoms numbered as in the SMILES, hydrogens last)

bond	length (Å)
C1-C2	1.496
C2=O3	1.215
C2-C4	1.478
C4:N5	1.314
N5:N6	1.371
N6:C7	1.317
C7-C8	1.485
C8-O9	1.440
O9-C10	1.330
C10:C11	1.412
C11:N12	1.311
N12:N13	1.350
N13:C14	1.315
C14:N15	1.351
C7:N16	1.353
N16:C4	1.356
N15:C10	1.311

angle	value (degrees)
C1-C2-O3	124.3
C1-C2-C4	117.0
O3-C2-C4	118.6
C2-C4-N5	127.3
C2-C4-N16	122.3
N5-C4-N16	110.4
C4-N5-N6	107.1
N5-N6-C7	107.2
N6-C7-C8	124.2
N6-C7-N16	110.3
C8-C7-N16	125.5
C7-C8-O9	113.0
C8-O9-C10	117.7
O9-C10-C11	117.0